Acidities of NC(=O)c1ccc(Oc2ccccc2)[nH]1, computed (gas phase, 298.15 K, from a machine-learned potential, ±0.03 eV):

ion formed	atom	deprotonation enthalpy (eV)
NC(=O)c1ccc(Oc2ccccc2)[n-]1	N	14.511
[NH-]C(=O)c1ccc(Oc2ccccc2)[nH]1	N	15.247